Enthalpies of isomers (calculated, gas phase, 298.15 K)

C11H18O (±0.2 kcal/mol)

isomer: ΔH relative to the lowest isomer listed (kcal/mol)
- C=CC[C@H]1CC[C@@H]([C@@H]2CO2)CC1: 1.7
- C=CC[C@H]1CC[C@H]([C@@H]2CO2)CC1: 0.0

C15H22N6S (±0.3 kcal/mol)

- CC(C)[C@@]1(N(C)Cc2cnc3cnnnc3c2)SCC[C@H]1N: 2.5
- CC(C)[C@@]1(N(C)Cc2cnc3cnnnc3c2)SCC[C@@H]1N: 0.0

C8H13O2P (±0.2 kcal/mol)

- C=C/C=C\C(=O)OCP(C)C: 1.0
- C=C/C=C/C(=O)OCP(C)C: 0.0

C4H8O2 (±0.16 kcal/mol)

- C[C@@H]1O[C@@H]1CO: 2.3
- C[C@@H]1O[C@H]1CO: 0.0